## Acidities, calculated (gas phase, 298.15 K, from a machine-learned potential, ±2 kJ/mol)

### CC(C)(C)c1cccc(NCC2CC2)c1

ion formed: atom; deprotonation enthalpy (kJ/mol)
CC(C)(C)c1cccc([N-]CC2CC2)c1: N; 1515.9

### CC(C)(C)c1cccc(NCCN)c1

CC(C)(C)c1cccc([N-]CCN)c1: N; 1508.0
CC(C)(C)c1cccc(NCC[NH-])c1: N; 1598.7

### CC(C)(C)c1cccc(NCCO)c1

CC(C)(C)c1cccc([N-]CCO)c1: N; 1484.4
CC(C)(C)c1cccc(NCC[O-])c1: O; 1516.2